**Bond dissociation enthalpies, calculated (gas phase, 298.15 K, some bonds left out, machine-learned potential, ±0.4 kcal/mol)**

**CSCC(=O)NCBr**

| bond | radicals formed | bond dissociation enthalpy (kcal/mol) |
| --- | --- | --- |
| N-H | CSCC(=O)[N]CBr + [H] (hydrogen atom) | 110.9 |
| C-N | CSC[C]=O + [NH]CBr | 99.0 |
| C-N | CSCC([NH])=O + [CH2]Br | 98.2 |
| C-H | CSCC(=O)N[CH]Br + [H] (hydrogen atom) | 96.4 |
| C-H | [CH2]SCC(=O)NCBr + [H] (hydrogen atom) | 95.7 |
| C-H | CS[CH]C(=O)NCBr + [H] (hydrogen atom) | 89.4 |
| C-C | [CH2]SC + O=[C]NCBr | 83.8 |
| C-S | [CH3] (methyl radical) + O=C(C[S])NCBr | 75.8 |
| C-S | C[S] + [CH2]C(=O)NCBr | 71.5 |
| C-Br | [CH2]NC(=O)CSC + [Br] (bromine atom) | 65.0 |

**O=CCC=NCCl**

| bond | radicals formed | bond dissociation enthalpy (kcal/mol) |
| --- | --- | --- |
| C-H | O=CC[C]=NCCl + [H] (hydrogen atom) | 98.3 |
| C-H | O=[C]CC=NCCl + [H] (hydrogen atom) | 89.7 |
| C-H | O=CCC=N[CH]Cl + [H] (hydrogen atom) | 85.1 |
| C-H | O=C[CH]C=NCCl + [H] (hydrogen atom) | 85.0 |
| C-C | [CH2]C=O + [CH]=NCCl | 83.8 |
| C-N | [N]=CCC=O + [CH2]Cl | 73.1 |
| C-Cl | [CH2]N=CCC=O + [Cl] (chlorine atom) | 71.7 |
| C-C | [CH]=O (formyl radical) + [CH2]C=NCCl | 68.7 |

**CC1CCN(Cl)C1**

| bond | radicals formed | bond dissociation enthalpy (kcal/mol) |
| --- | --- | --- |
| C-H | [CH2]C1CCN(Cl)C1 + [H] (hydrogen atom) | 101.7 |
| C-H | CC1[CH]CN(Cl)C1 + [H] (hydrogen atom) | 98.0 |
| C-H | C[C]1CCN(Cl)C1 + [H] (hydrogen atom) | 95.9 |
| C-C | [CH3] (methyl radical) + ClN1C[CH]CC1 | 87.6 |
| Cl-N | CC1CC[N]C1 + [Cl] (chlorine atom) | 55.4 |

**COC(=O)C(C)N**

| bond | radicals formed | bond dissociation enthalpy (kcal/mol) |
| --- | --- | --- |
| C-H | [CH2]C(N)C(=O)OC + [H] (hydrogen atom) | 102.4 |
| N-H | COC(=O)C(C)[NH] + [H] (hydrogen atom) | 101.2 |
| C-O | C[O] (methoxy radical) + CC(N)[C]=O | 99.4 |
| C-H | [CH2]OC(=O)C(C)N + [H] (hydrogen atom) | 99.4 |
| C-C | CO[C]=O + C[CH]N | 86.4 |
| C-N | C[CH]C(=O)OC + [NH2] (amino radical) | 79.8 |
| C-H | COC(=O)[C](C)N + [H] (hydrogen atom) | 79.1 |
| C-C | COC(=O)[CH]N + [CH3] (methyl radical) | 71.2 |